Computed bond dissociation enthalpies (gas phase, 298.15 K, machine-learned potential, ±0.6 kcal/mol)

**COc1ccc(C(C=O)CC2CC2)cc1**

bond: radicals formed | bond dissociation enthalpy (kcal/mol)
C-H: COc1c[c]c(C(C=O)CC2CC2)cc1 + hydrogen atom, [H] | 112.6
C-H: COc1[c]cc(C(C=O)CC2CC2)cc1 + hydrogen atom, [H] | 112.5
C-H: COc1ccc(C(C=O)CC2[CH]C2)cc1 + hydrogen atom, [H] | 108.9
C-H: COc1ccc(C(C=O)C[C]2CC2)cc1 + hydrogen atom, [H] | 106.2
C-O: methoxy radical, C[O] + O=CC(CC1CC1)c1cc[c]cc1 | 102.0
C-C: [CH2]C(C=O)c1ccc(OC)cc1 + [CH]1CC1 | 99.5
C-H: [CH2]Oc1ccc(C(C=O)CC2CC2)cc1 + hydrogen atom, [H] | 97.7
C-H: COc1ccc(C([CH]C2CC2)C=O)cc1 + hydrogen atom, [H] | 97.4
C-C: COc1cc[c]cc1 + O=C[CH]CC1CC1 | 94.1
C-H: COc1ccc(C([C]=O)CC2CC2)cc1 + hydrogen atom, [H] | 89.7
C-H: COc1ccc([C](C=O)CC2CC2)cc1 + hydrogen atom, [H] | 80.8
C-C: COc1ccc([CH]CC2CC2)cc1 + formyl radical, [CH]=O | 71.9
C-C: COc1ccc([CH]C=O)cc1 + [CH2]C1CC1 | 68.3
C-O: methyl radical, [CH3] + [O]c1ccc(C(C=O)CC2CC2)cc1 | 64.9

**O=C(Oc1ncc(C#CC=NO)s1)c1ccc2cnncc2c1**

C-C: O=C(Oc1nc[c]s1)c1ccc2cnncc2c1 + [C]#CC=NO | 146.3
C-C: [C]#Cc1cnc(OC(=O)c2ccc3cnncc3c2)s1 + [CH]=NO | 125.8
C-H: O=C(Oc1ncc(C#CC=NO)s1)c1[c]c2cnncc2cc1 + hydrogen atom, [H] | 116.0
C-H: O=C(Oc1n[c]c(C#CC=NO)s1)c1ccc2cnncc2c1 + hydrogen atom, [H] | 115.7
C-H: O=C(Oc1ncc(C#CC=NO)s1)c1[c]cc2cnncc2c1 + hydrogen atom, [H] | 114.5
C-H: O=C(Oc1ncc(C#CC=NO)s1)c1c[c]c2cnncc2c1 + hydrogen atom, [H] | 114.3
C-C: O=[C]Oc1ncc(C#CC=NO)s1 + [c]1ccc2cnncc2c1 | 108.4
C-H: O=C(Oc1ncc(C#CC=NO)s1)c1ccc2cnn[c]c2c1 + hydrogen atom, [H] | 107.4
C-H: O=C(Oc1ncc(C#CC=NO)s1)c1ccc2[c]nncc2c1 + hydrogen atom, [H] | 107.3
C-H: O=C(Oc1ncc(C#C[C]=NO)s1)c1ccc2cnncc2c1 + hydrogen atom, [H] | 101.6
C-O: [O]C(=O)c1ccc2cnncc2c1 + ON=CC#Cc1cn[c]s1 | 100.0
O-H: [O]N=CC#Cc1cnc(OC(=O)c2ccc3cnncc3c2)s1 + hydrogen atom, [H] | 84.5
N-O: [N]=CC#Cc1cnc(OC(=O)c2ccc3cnncc3c2)s1 + hydroxyl radical, [OH] | 64.8
C-O: O=[C]c1ccc2cnncc2c1 + [O]c1ncc(C#CC=NO)s1 | 63.1

**CC(=O)c1ccc2cc(-c3ccccc3)oc2c1**

C-C: CC(=O)c1ccc2c[c]oc2c1 + phenyl radical, [c]1ccccc1 | 128.1
C-H: CC(=O)c1ccc2[c]c(-c3ccccc3)oc2c1 + hydrogen atom, [H] | 119.9
C-H: CC(=O)c1[c]c2oc(-c3ccccc3)cc2cc1 + hydrogen atom, [H] | 114.1
C-H: CC(=O)c1c[c]c2cc(-c3ccccc3)oc2c1 + hydrogen atom, [H] | 113.5
C-H: CC(=O)c1ccc2cc(-c3cc[c]cc3)oc2c1 + hydrogen atom, [H] | 113.1
C-H: CC(=O)c1ccc2cc(-c3c[c]ccc3)oc2c1 + hydrogen atom, [H] | 112.9
C-H: CC(=O)c1ccc2cc(-c3[c]cccc3)oc2c1 + hydrogen atom, [H] | 112.7
C-H: CC(=O)c1[c]cc2cc(-c3ccccc3)oc2c1 + hydrogen atom, [H] | 112.3
C-C: acetyl radical, C[C]=O + [c]1ccc2cc(-c3ccccc3)oc2c1 | 98.9
C-H: [CH2]C(=O)c1ccc2cc(-c3ccccc3)oc2c1 + hydrogen atom, [H] | 96.7
C-C: methyl radical, [CH3] + O=[C]c1ccc2cc(-c3ccccc3)oc2c1 | 84.7

**COC(=O)n1nnc(C(Cl)C(C)C)n1**

C-C: COC(=O)n1n[c]nn1 + CC(C)[CH]Cl | 110.3
C-O: methoxy radical, C[O] + CC(C)C(Cl)c1nnn([C]=O)n1 | 102.1
C-H: [CH2]C(C)C(Cl)c1nnn(C(=O)OC)n1 + hydrogen atom, [H] | 102.0
C-H: [CH2]OC(=O)n1nnc(C(Cl)C(C)C)n1 + hydrogen atom, [H] | 100.8
C-N: CO[C]=O + CC(C)C(Cl)C1=N[N]N=N1 | 96.6
C-H: COC(=O)n1nnc(C(Cl)[C](C)C)n1 + hydrogen atom, [H] | 96.4
C-O: methyl radical, [CH3] + CC(C)C(Cl)c1nnn(C([O])=O)n1 | 90.8
C-H: COC(=O)n1nnc([C](Cl)C(C)C)n1 + hydrogen atom, [H] | 88.3
C-C: C[CH]C(Cl)c1nnn(C(=O)OC)n1 + methyl radical, [CH3] | 87.7
C-C: COC(=O)n1nnc([CH]Cl)n1 + isopropyl radical, C[CH]C | 80.1
C-Cl: COC(=O)n1nnc([CH]C(C)C)n1 + chlorine atom, [Cl] | 73.2

**NC1OCC(B(O)O)(S(N)(=O)=O)S1**

B-O: NC1OCC([B]O)(S(N)(=O)=O)S1 + hydroxyl radical, [OH] | 150.3
O-H: NC1OCC(B([O])O)(S(N)(=O)=O)S1 + hydrogen atom, [H] | 117.1
N-H: [NH]S(=O)(=O)C1(B(O)O)COC(N)S1 + hydrogen atom, [H] | 106.8
C-B: NC1OC[C](S(N)(=O)=O)S1 + O[B]O | 99.9
N-H: [NH]C1OCC(B(O)O)(S(N)(=O)=O)S1 + hydrogen atom, [H] | 98.9
C-H: N[C]1OCC(B(O)O)(S(N)(=O)=O)S1 + hydrogen atom, [H] | 92.5
C-H: NC1O[CH]C(B(O)O)(S(N)(=O)=O)S1 + hydrogen atom, [H] | 92.3
C-N: amino radical, [NH2] + NS(=O)(=O)C1(B(O)O)CO[CH]S1 | 86.4
N-S: NC1OCC(B(O)O)([S](=O)=O)S1 + amino radical, [NH2] | 76.3
C-S: NC1OC[C](B(O)O)S1 + N[S](=O)=O | 59.7

**Oc1c[nH]c2ccccc12**

C-H: Oc1c[nH]c2[c]cccc12 + hydrogen atom, [H] | 113.5
C-H: Oc1c[nH]c2cc[c]cc12 + hydrogen atom, [H] | 113.3
C-H: Oc1c[nH]c2c[c]ccc12 + hydrogen atom, [H] | 113.0
C-O: hydroxyl radical, [OH] + [c]1c[nH]c2ccccc12 | 112.8
C-H: Oc1c[nH]c2ccc[c]c12 + hydrogen atom, [H] | 112.6
C-H: Oc1[c][nH]c2ccccc12 + hydrogen atom, [H] | 112.4
N-H: OC1=C[N]c2ccccc21 + hydrogen atom, [H] | 83.8
O-H: [O]c1c[nH]c2ccccc12 + hydrogen atom, [H] | 74.9

**CC(=O)Nc1cccc([N+](=O)[O-])c1C**

C-H: CC(=O)Nc1cc[c]c([N+](=O)[O-])c1C + hydrogen atom, [H] | 115.8
C-H: CC(=O)Nc1c[c]cc([N+](=O)[O-])c1C + hydrogen atom, [H] | 113.6
C-H: CC(=O)Nc1[c]ccc([N+](=O)[O-])c1C + hydrogen atom, [H] | 113.1
C-N: CC([NH])=O + Cc1[c]cccc1[N+](=O)[O-] | 108.3
C-C: CC(=O)Nc1[c]c([N+](=O)[O-])ccc1 + methyl radical, [CH3] | 102.8
C-H: [CH2]C(=O)Nc1cccc([N+](=O)[O-])c1C + hydrogen atom, [H] | 98.0
N-H: CC(=O)[N]c1cccc([N+](=O)[O-])c1C + hydrogen atom, [H] | 96.1
C-H: [CH2]c1c(NC(C)=O)cccc1[N+](=O)[O-] + hydrogen atom, [H] | 92.7
C-C: methyl radical, [CH3] + Cc1c(N[C]=O)cccc1[N+](=O)[O-] | 88.5
C-N: acetyl radical, C[C]=O + Cc1c([NH])cccc1[N+](=O)[O-] | 82.3
C-N: CC(=O)Nc1ccc[c]c1C + O=[N+][O-] | 70.0

**CC(=O)c1cccc(C=CCS)c1**

C-C: CC(=O)c1c[c]ccc1 + [CH]=CCS | 117.2
C-H: CC(=O)c1c[c]cc(C=CCS)c1 + hydrogen atom, [H] | 112.8
C-H: CC(=O)c1cc[c]c(C=CCS)c1 + hydrogen atom, [H] | 112.3
C-H: CC(=O)c1[c]ccc(C=CCS)c1 + hydrogen atom, [H] | 112.2
C-H: CC(=O)c1[c]c(C=CCS)ccc1 + hydrogen atom, [H] | 111.3
C-H: CC(=O)c1cccc(C=[C]CS)c1 + hydrogen atom, [H] | 109.6
C-H: CC(=O)c1cccc([C]=CCS)c1 + hydrogen atom, [H] | 105.0
C-C: acetyl radical, C[C]=O + SCC=Cc1c[c]ccc1 | 97.8
C-H: [CH2]C(=O)c1cccc(C=CCS)c1 + hydrogen atom, [H] | 96.7
C-C: [CH]=Cc1cccc(C(C)=O)c1 + [CH2]S | 96.5
S-H: CC(=O)c1cccc(C=CC[S])c1 + hydrogen atom, [H] | 87.7
C-C: methyl radical, [CH3] + O=[C]c1cccc(C=CCS)c1 | 85.1
C-H: CC(=O)c1cccc(C=C[CH]S)c1 + hydrogen atom, [H] | 79.0
C-S: [CH2]C=Cc1cccc(C(C)=O)c1 + sulfanyl radical, [SH] | 56.4